**Enthalpies of homolysis (computed, gas phase, 298.15 K, machine-learned potential, ±0.6 kcal/mol)**

**C=CCC(Cl)CCCc1ccccc1**

| bond | radicals formed | enthalpy of homolysis (kcal/mol) |
| --- | --- | --- |
| C-C | [CH2]C=C (allyl radical) + Cl[CH]CCCc1ccccc1 | 73.6 |
| C-C | [CH2]CC(Cl)CC=C + [CH2]c1ccccc1 (benzyl radical) | 78.1 |
| C-H | C=C[CH]C(Cl)CCCc1ccccc1 + [H] (hydrogen atom) | 86.0 |
| C-Cl | C=CC[CH]CCCc1ccccc1 + [Cl] (chlorine atom) | 86.2 |
| C-H | C=CCC(Cl)CC[CH]c1ccccc1 + [H] (hydrogen atom) | 88.4 |
| C-C | C=CC[CH]Cl + [CH2]CCc1ccccc1 | 89.4 |
| C-C | [CH2]C(Cl)CC=C + [CH2]Cc1ccccc1 | 90.4 |
| C-H | C=CC[C](Cl)CCCc1ccccc1 + [H] (hydrogen atom) | 96.2 |
| C-H | C=CCC(Cl)[CH]CCc1ccccc1 + [H] (hydrogen atom) | 98.5 |
| C-H | C=CCC(Cl)C[CH]Cc1ccccc1 + [H] (hydrogen atom) | 99.2 |
| C-C | [CH]=C (vinyl radical) + [CH2]C(Cl)CCCc1ccccc1 | 100.5 |
| C-C | [CH2]CCC(Cl)CC=C + [c]1ccccc1 (phenyl radical) | 103.2 |
| C-H | C=[C]CC(Cl)CCCc1ccccc1 + [H] (hydrogen atom) | 108.3 |
| C-H | [CH]=CCC(Cl)CCCc1ccccc1 + [H] (hydrogen atom) | 111.5 |
| C-H | C=CCC(Cl)CCCc1[c]cccc1 + [H] (hydrogen atom) | 112.1 |
| C-H | C=CCC(Cl)CCCc1c[c]ccc1 + [H] (hydrogen atom) | 112.5 |
| C-H | C=CCC(Cl)CCCc1cc[c]cc1 + [H] (hydrogen atom) | 113.1 |

**C=CCC(Cl)CCc1ccc(N)cc1**

| bond | radicals formed | enthalpy of homolysis (kcal/mol) |
| --- | --- | --- |
| C-C | [CH2]C=C (allyl radical) + Nc1ccc(CC[CH]Cl)cc1 | 74.2 |
| C-C | [CH2]C(Cl)CC=C + [CH2]c1ccc(N)cc1 | 77.5 |
| C-H | C=C[CH]C(Cl)CCc1ccc(N)cc1 + [H] (hydrogen atom) | 86.0 |
| C-Cl | C=CC[CH]CCc1ccc(N)cc1 + [Cl] (chlorine atom) | 86.7 |
| C-H | C=CCC(Cl)C[CH]c1ccc(N)cc1 + [H] (hydrogen atom) | 88.3 |
| N-H | C=CCC(Cl)CCc1ccc([NH])cc1 + [H] (hydrogen atom) | 90.1 |
| C-C | C=CC[CH]Cl + [CH2]Cc1ccc(N)cc1 | 90.4 |
| C-H | C=CC[C](Cl)CCc1ccc(N)cc1 + [H] (hydrogen atom) | 96.0 |
| C-H | C=CCC(Cl)[CH]Cc1ccc(N)cc1 + [H] (hydrogen atom) | 98.3 |
| C-C | [CH]=C (vinyl radical) + [CH2]C(Cl)CCc1ccc(N)cc1 | 100.2 |
| C-N | C=CCC(Cl)CCc1cc[c]cc1 + [NH2] (amino radical) | 103.9 |
| C-C | [CH2]CC(Cl)CC=C + Nc1cc[c]cc1 | 104.7 |
| C-H | C=[C]CC(Cl)CCc1ccc(N)cc1 + [H] (hydrogen atom) | 108.1 |
| C-H | [CH]=CCC(Cl)CCc1ccc(N)cc1 + [H] (hydrogen atom) | 111.1 |
| C-H | C=CCC(Cl)CCc1[c]cc(N)cc1 + [H] (hydrogen atom) | 112.1 |
| C-H | C=CCC(Cl)CCc1c[c]c(N)cc1 + [H] (hydrogen atom) | 113.1 |

**C=CCCCC(Cl)C1CCC1**

| bond | radicals formed | enthalpy of homolysis (kcal/mol) |
| --- | --- | --- |
| C-C | [CH2]C=C (allyl radical) + [CH2]CC(Cl)C1CCC1 | 74.8 |
| C-H | C=C[CH]CCC(Cl)C1CCC1 + [H] (hydrogen atom) | 85.4 |
| C-Cl | C=CCCC[CH]C1CCC1 + [Cl] (chlorine atom) | 86.1 |
| C-C | [CH2]CCC=C + Cl[CH]C1CCC1 | 87.9 |
| C-C | [CH2]CC=C + [CH2]C(Cl)C1CCC1 | 89.6 |
| C-C | C=CCCC[CH]Cl + [CH]1CCC1 | 89.8 |
| C-H | C=CCCC[C](Cl)C1CCC1 + [H] (hydrogen atom) | 95.7 |
| C-H | C=CCCCC(Cl)[C]1CCC1 + [H] (hydrogen atom) | 97.3 |
| C-H | C=CCC[CH]C(Cl)C1CCC1 + [H] (hydrogen atom) | 98.8 |
| C-H | C=CC[CH]CC(Cl)C1CCC1 + [H] (hydrogen atom) | 99.4 |
| C-H | C=CCCCC(Cl)C1[CH]CC1 + [H] (hydrogen atom) | 100.0 |
| C-C | [CH]=C (vinyl radical) + [CH2]CCC(Cl)C1CCC1 | 100.4 |
| C-H | C=CCCCC(Cl)C1C[CH]C1 + [H] (hydrogen atom) | 100.7 |
| C-H | C=[C]CCCC(Cl)C1CCC1 + [H] (hydrogen atom) | 108.1 |
| C-H | [CH]=CCCCC(Cl)C1CCC1 + [H] (hydrogen atom) | 111.1 |

**C=CCCCC(Cl)c1ccc(C#N)cc1**

| bond | radicals formed | enthalpy of homolysis (kcal/mol) |
| --- | --- | --- |
| C-Cl | C=CCCC[CH]c1ccc(C#N)cc1 + [Cl] (chlorine atom) | 72.1 |
| C-C | [CH2]C=C (allyl radical) + [CH2]CC(Cl)c1ccc(C#N)cc1 | 75.6 |
| C-C | [CH2]CCC=C + N#Cc1ccc([CH]Cl)cc1 | 77.2 |
| C-H | C=CCCC[C](Cl)c1ccc(C#N)cc1 + [H] (hydrogen atom) | 85.2 |
| C-H | C=C[CH]CCC(Cl)c1ccc(C#N)cc1 + [H] (hydrogen atom) | 85.9 |
| C-C | [CH2]CC=C + [CH2]C(Cl)c1ccc(C#N)cc1 | 90.7 |
| C-H | C=CCC[CH]C(Cl)c1ccc(C#N)cc1 + [H] (hydrogen atom) | 98.7 |
| C-H | C=CC[CH]CC(Cl)c1ccc(C#N)cc1 + [H] (hydrogen atom) | 99.4 |
| C-C | [CH]=C (vinyl radical) + [CH2]CCC(Cl)c1ccc(C#N)cc1 | 100.8 |
| C-C | C=CCCC[CH]Cl + N#Cc1cc[c]cc1 | 100.8 |
| C-H | C=[C]CCCC(Cl)c1ccc(C#N)cc1 + [H] (hydrogen atom) | 107.8 |
| C-H | [CH]=CCCCC(Cl)c1ccc(C#N)cc1 + [H] (hydrogen atom) | 111.0 |
| C-H | C=CCCCC(Cl)c1[c]cc(C#N)cc1 + [H] (hydrogen atom) | 113.7 |
| C-H | C=CCCCC(Cl)c1c[c]c(C#N)cc1 + [H] (hydrogen atom) | 114.5 |
| C-C | C=CCCCC(Cl)c1cc[c]cc1 + [C]#N | 133.9 |

**C=CCCCCCl**

| bond | radicals formed | enthalpy of homolysis (kcal/mol) |
| --- | --- | --- |
| C-C | [CH2]C=C (allyl radical) + [CH2]CCCl | 75.0 |
| C-Cl | [CH2]CCCC=C + [Cl] (chlorine atom) | 85.2 |
| C-H | C=C[CH]CCCCl + [H] (hydrogen atom) | 85.3 |
| C-C | [CH2]CCC=C + [CH2]Cl | 88.8 |
| C-C | [CH2]CC=C + [CH2]CCl | 89.4 |
| C-H | C=CCCC[CH]Cl + [H] (hydrogen atom) | 97.2 |
| C-H | C=CCC[CH]CCl + [H] (hydrogen atom) | 98.0 |
| C-H | C=CC[CH]CCCl + [H] (hydrogen atom) | 99.7 |
| C-C | [CH]=C (vinyl radical) + [CH2]CCCCl | 100.2 |
| C-H | C=[C]CCCCCl + [H] (hydrogen atom) | 107.6 |
| C-H | [CH]=CCCCCCl + [H] (hydrogen atom) | 111.1 |

**CC#CC(Cl)CC**

| bond | radicals formed | enthalpy of homolysis (kcal/mol) |
| --- | --- | --- |
| C-Cl | CC#C[CH]CC + [Cl] (chlorine atom) | 71.9 |
| C-C | CC#C[CH]Cl + [CH2]C (ethyl radical) | 77.4 |
| C-H | CC#C[C](Cl)CC + [H] (hydrogen atom) | 86.0 |
| C-C | [CH2]C(Cl)C#CC + [CH3] (methyl radical) | 90.5 |
| C-H | [CH2]C#CC(Cl)CC + [H] (hydrogen atom) | 91.0 |
| C-H | CC#CC(Cl)[CH]C + [H] (hydrogen atom) | 98.3 |
| C-H | [CH2]CC(Cl)C#CC + [H] (hydrogen atom) | 101.7 |
| C-C | [C]#CC + CC[CH]Cl | 119.8 |
| C-C | [CH3] (methyl radical) + [C]#CC(Cl)CC | 126.5 |